Computed enthalpies of isomers (gas phase, 298.15 K)

**C5H9NO4S (±0.02 eV)**

isomer: ΔH relative to the lowest isomer listed (eV)
- CC(=O)NCC(=O)S(C)(=O)=O: 0.000
- CS(=O)(=O)[C@@](O)(C#N)CCO: 0.660
- CS(=O)(=O)C/C(=N\O)[C@@H]1CO1: 2.823

**C7H10N2O2 (±0.009 eV)**

- CC(=O)N[C@@H]1OCC[C@H]1C#N: 0.000
- CC(=O)N[C@@H]1OCC[C@@H]1C#N: 0.011